Calculated proton affinities (gas phase, 298.15 K, from a machine-learned potential, ±0.5 kcal/mol)

CC(=O)NCNCCl:

ion formed,atom,proton affinity (kcal/mol)
CC(=O)NC[NH2+]CCl,N,214.9
CC(=[OH+])NCNCCl,O,214.5

CC(=O)NCNCO:

ion formed,atom,proton affinity (kcal/mol)
CC(=O)NC[NH2+]CO,N,221.4
CC(=[OH+])NCNCO,O,220.2

CC(=O)NCNCOC(C)=O:

ion formed,atom,proton affinity (kcal/mol)
CC(=O)NC[NH2+]COC(C)=O,N,224.3
CC(=O)OCNCNC(C)=[OH+],O,221.8